Computed bond lengths and angles (gas phase, atoms numbered as in the SMILES, hydrogens last)

C#C/C(F)=C/[C@@H](O[C@@H]1CNCc2onnc21)c1nnnn1C(=O)O

bond: length (Å)
C1#C2: 1.206
C2-C3: 1.422
C3-F4: 1.341
C3=C5: 1.333
C5-C6: 1.503
C6-O7: 1.416
O7-C8: 1.431
C8-C9: 1.533
C9-N10: 1.459
N10-C11: 1.459
C11-C12: 1.492
C12:O13: 1.320
O13:N14: 1.478
N14:N15: 1.246
N15:C16: 1.377
C6-C17: 1.497
C17:N18: 1.309
N18:N19: 1.364
N19:N20: 1.277
N20:N21: 1.358
N21-C22: 1.433
C22=O23: 1.189
C22-O24: 1.321
C16-C8: 1.486
N21:C17: 1.358
C16:C12: 1.353

angle: value (degrees)
C1-C2-C3: 179.6
C2-C3-F4: 114.1
C2-C3-C5: 125.5
F4-C3-C5: 120.3
C3-C5-C6: 122.9
C5-C6-O7: 112.7
C5-C6-C17: 111.4
O7-C6-C17: 105.6
C6-O7-C8: 116.2
O7-C8-C9: 104.3
O7-C8-C16: 113.9
C9-C8-C16: 106.4
C8-C9-N10: 113.1
C9-N10-C11: 113.5

C#C/C(F)=C\[C@@H](O[C@H]1CNCc2onnc21)c1nnnn1C(=O)O

bond: length (Å)
C1#C2: 1.205
C2-C3: 1.422
C3-F4: 1.342
C3=C5: 1.333
C5-C6: 1.495
C6-O7: 1.424
O7-C8: 1.426
C8-C9: 1.527
C9-N10: 1.460
N10-C11: 1.459
C11-C12: 1.483
C12:O13: 1.320
O13:N14: 1.465
N14:N15: 1.249
N15:C16: 1.376
C6-C17: 1.497
C17:N18: 1.310
N18:N19: 1.364
N19:N20: 1.279
N20:N21: 1.354
N21-C22: 1.431
C22=O23: 1.188
C22-O24: 1.322
C16-C8: 1.488
N21:C17: 1.355
C16:C12: 1.351

angle: value (degrees)
C1-C2-C3: 177.7
C2-C3-F4: 114.0
C2-C3-C5: 126.5
F4-C3-C5: 119.4
C3-C5-C6: 122.7
C5-C6-O7: 111.4
C5-C6-C17: 110.4
O7-C6-C17: 103.9
C6-O7-C8: 114.2
O7-C8-C9: 106.8
O7-C8-C16: 113.1
C9-C8-C16: 106.5
C8-C9-N10: 110.4
C9-N10-C11: 113.5

C#C[C@@H](F)C(C)(C)c1nn[nH]n1

bond: length (Å)
C1#C2: 1.204
C2-C3: 1.462
C3-F4: 1.390
C3-C5: 1.538
C5-C6: 1.531
C5-C7: 1.523
C5-C8: 1.500
C8:N9: 1.357
N9:N10: 1.307
N10:N11: 1.317
N11:N12: 1.324
N12:C8: 1.326

angle: value (degrees)
C1-C2-C3: 179.5
C2-C3-F4: 108.9
C2-C3-C5: 113.1
F4-C3-C5: 108.8
C3-C5-C6: 108.8
C3-C5-C7: 110.9
C3-C5-C8: 106.6
C6-C5-C7: 110.9
C6-C5-C8: 108.8
C7-C5-C8: 110.8
C5-C8-N9: 122.8
C5-C8-N12: 125.1
N9-C8-N12: 112.0
C8-N9-N10: 106.5

C#C[C@@H](F)[C@@H](COC(=O)C1CCCCC1)c1ccccn1

bond: length (Å)
C1#C2: 1.204
C2-C3: 1.462
C3-F4: 1.387
C3-C5: 1.532
C5-C6: 1.523
C6-O7: 1.438
O7-C8: 1.348
C8=O9: 1.206
C8-C10: 1.506
C10-C11: 1.524
C11-C12: 1.525
C12-C13: 1.525
C13-C14: 1.525
C14-C15: 1.524
C5-C16: 1.509
C16:C17: 1.395
C17:C18: 1.386
C18:C19: 1.389
C19:C20: 1.388
C20:N21: 1.335
C15-C10: 1.536
N21:C16: 1.336

angle: value (degrees)
C1-C2-C3: 178.8
C2-C3-F4: 109.3
C2-C3-C5: 113.2
F4-C3-C5: 109.4
C3-C5-C6: 109.8
C3-C5-C16: 112.2
C6-C5-C16: 110.8
C5-C6-O7: 110.7
C6-O7-C8: 115.8
O7-C8-O9: 123.4
O7-C8-C10: 111.1
O9-C8-C10: 125.5
C8-C10-C11: 111.5
C8-C10-C15: 108.9

C#C[C@@H](F)[C@H](COC(=O)C1CCCCC1)c1ccccn1

bond: length (Å)
C1#C2: 1.204
C2-C3: 1.462
C3-F4: 1.391
C3-C5: 1.527
C5-C6: 1.519
C6-O7: 1.434
O7-C8: 1.347
C8=O9: 1.205
C8-C10: 1.507
C10-C11: 1.536
C11-C12: 1.524
C12-C13: 1.525
C13-C14: 1.525
C14-C15: 1.525
C5-C16: 1.509
C16:C17: 1.392
C17:C18: 1.387
C18:C19: 1.389
C19:C20: 1.389
C20:N21: 1.335
C15-C10: 1.528
N21:C16: 1.337

angle: value (degrees)
C1-C2-C3: 178.6
C2-C3-F4: 109.2
C2-C3-C5: 112.0
F4-C3-C5: 108.8
C3-C5-C6: 109.6
C3-C5-C16: 109.8
C6-C5-C16: 110.3
C5-C6-O7: 105.8
C6-O7-C8: 115.2
O7-C8-O9: 123.1
O7-C8-C10: 111.7
O9-C8-C10: 125.2
C8-C10-C11: 108.6
C8-C10-C15: 113.9

C#C[C@@H](F)N(C)c1c(N)cccc1SCC(=O)O

bond: length (Å)
C1#C2: 1.204
C2-C3: 1.463
C3-F4: 1.439
C3-N5: 1.398
N5-C6: 1.456
N5-C7: 1.424
C7:C8: 1.405
C8-N9: 1.390
C8:C10: 1.398
C10:C11: 1.385
C11:C12: 1.390
C12:C13: 1.392
C13-S14: 1.772
S14-C15: 1.794
C15-C16: 1.513
C16=O17: 1.200
C16-O18: 1.348
C13:C7: 1.400

angle: value (degrees)
C1-C2-C3: 178.2
C2-C3-F4: 106.1
C2-C3-N5: 113.5
F4-C3-N5: 111.7
C3-N5-C6: 119.9
C3-N5-C7: 116.5
C6-N5-C7: 117.8
N5-C7-C8: 121.5
N5-C7-C13: 118.7
C8-C7-C13: 119.8
C7-C8-N9: 120.2
C7-C8-C10: 119.0
N9-C8-C10: 120.8
C8-C10-C11: 120.5